Proton affinities, calculated (gas phase, 298.15 K, machine-learned potential, ±1.8 kJ/mol)

C=Cc1ncn[nH]1:

ion formed: atom | proton affinity (kJ/mol)
- C=Cc1[nH]nc[nH+]1: N | 908
- C=Cc1nc[nH+][nH]1: N | 869

O=P(O)(O)CCF:

- OP(O)(=[OH+])CCF: O | 862
- O=P(O)([OH2+])CCF: O | 740

Oc1ncsn1:

- Oc1nsc[nH+]1: N | 862
- Oc1ncs[nH+]1: N | 851
- [OH2+]c1ncsn1: O | 692

CC(O)CO:

- CC([OH2+])CO: O | 817
- CC(O)C[OH2+]: O | 811